**Heats of reaction (computed, isolated molecules, 298.15 K, from a machine-learned potential, ±0.7 kcal/mol)**

reaction: type | reaction enthalpy (kcal/mol) | Gibbs energy of reaction (kcal/mol)
- C=C(C(=O)OC)C1CO1 + C=CC=C → COC(=O)C1(C2CO2)CC=CCC1: Diels-Alder reaction with 1,3-butadiene | -37.7 | -22.3
- C=C(C1CCC1)C1CO1 + C=CC=C → C1=CCC(C2CCC2)(C2CO2)CC1: Diels-Alder reaction with 1,3-butadiene | -38.3 | -22.5
- C=C(C1CO1)P(C)C + O → C=C(C(O)CO)P(C)C: opening of the epoxide with water | -22.1 | -10.7